## Torsional profiles of CSC[N+](=O)[O-], computed (gas phase, the rest relaxed at each angle, atoms numbered as in the SMILES, hydrogens last, from a machine-learned potential, ±0.004 eV)

{"c1_s2_c3_n4_angle_degrees": 0, "energy_ev": 0.213}
{"c1_s2_c3_n4_angle_degrees": 60, "energy_ev": 0.019}
{"c1_s2_c3_n4_angle_degrees": 120, "energy_ev": 0.140}
{"c1_s2_c3_n4_angle_degrees": 180, "energy_ev": 0.208}
{"c1_s2_c3_n4_angle_degrees": 240, "energy_ev": 0.140}
{"c1_s2_c3_n4_angle_degrees": 300, "energy_ev": 0.019}